Calculated forces (±0.009 eV/Å), one bond to hydrogen stretched or pressed. Atoms in the order of the SMILES, hydrogens last

molecule                   bond    relaxed length (Å)  length (Å)  force on H, away from its neighbour (eV/Å)  energy above the relaxed shape (eV)
CC(=O)N[C@H](CC=O)CCO      C9–H21  1.092               1.420       -4.416                                      0.975
C=CO[C@H](/C=C\OC)C(=O)OC  C4–H16  1.090               0.960       6.400                                       0.368